# Reaction enthalpies from bond strengths, computed (isolated molecules, 298.15 K, bond dissociation enthalpies in kcal/mol, from a machine-learned potential, ±0.5 kcal/mol)

C#Cc1nc(CC)no1 + Cl → C#Cc1nc(CCCl)no1 + [H][H]; broken C-H in C#Cc1nc(CC)no1 102.4, Cl-H in Cl 103.0; formed C-Cl in C#Cc1nc(CCCl)no1 84.7, H-H in [H][H] 104.1; ΔH 205.4 - 188.8 = 16.6 kcal/mol